## Reaction enthalpies from bond strengths, computed (isolated molecules, 298.15 K, bond dissociation enthalpies in kcal/mol, ±0.6 kcal/mol)

COC(=O)CC(C)OC(=O)CC(C)(C)C + Cl (hydrogen chloride) -> CC(C)(C)Cl + COC(=O)CC(C)OC(C)=O: ΔH 3.1 kcal/mol
  broken: C-C in COC(=O)CC(C)OC(=O)CC(C)(C)C 84.2, Cl-H in Cl (hydrogen chloride) 103.0
  formed: C-Cl in CC(C)(C)Cl 85.4, C-H in COC(=O)CC(C)OC(C)=O 98.7